## Calculated bonds broken and formed (isolated molecules, 298.15 K, bond dissociation enthalpies in kJ/mol, ±2 kJ/mol)

NCc1cccnc1S + [H][H] -> CN + Sc1ccccn1: ΔH -21.6 kJ/mol
  broken: C-C in NCc1cccnc1S 405.7, H-H in [H][H] 435.4
  formed: C-H in CN 387.8, C-H in Sc1ccccn1 474.9

Nc1cccnc1Br + F -> Nc1cccnc1F + Br: ΔH 8.3 kJ/mol
  broken: C-Br in Nc1cccnc1Br 328.4, F-H in F 570.3
  formed: C-F in Nc1cccnc1F 525.7, Br-H in Br 364.7